# Geometry (calculated, gas phase, Å, at the energy minimum)

## C=C[C@@H](COC)[S@](C)=O, C6H12O2S

Rotational constants (GHz): 1.486, 1.189, 0.839

21
C=C[C@@H](COC)[S@](C)=O C6H12O2S
C 2.6288 1.4570 0.3138
C 1.4041 1.0214 0.0151
C 0.6497 0.0578 0.8671
C -0.8493 0.2672 0.9134
O -1.3537 0.4323 -0.3946
C -2.7596 0.5509 -0.3828
S 1.0692 -1.6845 0.4132
C 0.7238 -1.6417 -1.3487
O 0.0191 -2.5363 1.0268
H 3.1306 1.1462 1.2210
H 3.1563 2.1376 -0.3385
H 0.9150 1.3390 -0.8964
H 1.0200 0.0972 1.8941
H -1.3128 -0.6008 1.3945
H -1.0651 1.1605 1.5124
H -3.2234 -0.3470 0.0338
H -3.0742 1.4166 0.2072
H -3.0832 0.6819 -1.4109
H -0.3085 -1.3454 -1.5058
H 0.9016 -2.6558 -1.6982
H 1.4115 -0.9540 -1.8364

## C=C[C@@H](Cc1ccccc1)[S@@](C)=O, C11H14OS

Rotational constants (GHz): 1.150, 0.501, 0.398

27
C=C[C@@H](Cc1ccccc1)[S@@](C)=O C11H14OS
C -2.6799 1.3362 1.0028
C -1.5216 0.7446 0.7078
C -1.3139 -0.1127 -0.4952
C -0.1626 0.3472 -1.4057
C 1.1688 0.4719 -0.7125
C 2.0304 -0.6235 -0.6300
C 3.2475 -0.5166 0.0347
C 3.6221 0.6868 0.6222
C 2.7750 1.7865 0.5370
C 1.5581 1.6772 -0.1268
S -0.9576 -1.8380 0.0312
C -2.6397 -2.2535 0.4985
O -0.6704 -2.6002 -1.2118
H -3.5490 1.2182 0.3683
H -2.7847 1.9586 1.8795
H -0.6644 0.8827 1.3567
H -2.2288 -0.1715 -1.0904
H -0.4528 1.3122 -1.8241
H -0.0892 -0.3666 -2.2262
H 1.7402 -1.5604 -1.0887
H 3.9040 -1.3736 0.0902
H 4.5685 0.7690 1.1373
H 3.0623 2.7285 0.9829
H 0.9032 2.5370 -0.1951
H -2.6203 -3.2809 0.8524
H -2.9745 -1.5867 1.2899
H -3.2708 -2.1724 -0.3850

## C=C[C@@H](N(C)C)[S@](C)=O, C6H13NOS

Rotational constants (GHz): 1.585, 1.218, 0.956

22
C=C[C@@H](N(C)C)[S@](C)=O C6H13NOS
C -2.4494 -0.4121 0.9387
C -1.4093 0.3230 0.5495
C -0.1864 -0.2746 -0.0620
N 0.0158 0.0978 -1.4391
C 0.2040 1.5225 -1.6806
C 1.0563 -0.6828 -2.0851
S 1.2833 0.1847 1.0178
C 0.8337 -0.8435 2.4201
O 1.0902 1.5991 1.4367
H -3.3187 0.0428 1.3909
H -2.4638 -1.4861 0.8031
H -1.4027 1.3925 0.7104
H -0.2318 -1.3653 -0.0134
H 1.1540 1.9025 -1.2873
H 0.1793 1.6905 -2.7560
H -0.6024 2.0916 -1.2270
H 0.8611 -1.7449 -1.9393
H 2.0628 -0.4579 -1.7093
H 1.0376 -0.4745 -3.1534
H 1.5588 -0.6275 3.2005
H 0.8978 -1.8926 2.1339
H -0.1701 -0.5853 2.7508

## C=C[C@@H](NC(C)=O)[S@@](C)=O, C6H11NO2S

Rotational constants (GHz): 1.324, 0.972, 0.718

21
C=C[C@@H](NC(C)=O)[S@@](C)=O C6H11NO2S
C 2.2947 -1.4427 -1.2625
C 1.9814 -1.2350 0.0134
C 0.8379 -0.3917 0.4826
N 0.0250 0.1327 -0.5657
C -0.3301 1.4542 -0.5966
C -1.3703 1.8091 -1.6270
O 0.1584 2.2795 0.1526
S -0.2418 -1.4720 1.5409
C -1.1919 -0.1505 2.2906
O -1.1507 -2.1428 0.5736
H 3.1321 -2.0692 -1.5297
H 1.7319 -0.9836 -2.0621
H 2.5621 -1.7012 0.8005
H 1.1784 0.4366 1.1052
H -0.5632 -0.5406 -1.0354
H -1.4606 1.0576 -2.4077
H -2.3323 1.9130 -1.1267
H -1.1129 2.7694 -2.0635
H -0.5422 0.4492 2.9255
H -1.6394 0.4579 1.5083
H -1.9666 -0.6297 2.8837

## C=C[C@@H](OC)[S@](C)=O, C5H10O2S

Rotational constants (GHz): 2.191, 1.509, 1.113

18
C=C[C@@H](OC)[S@](C)=O C5H10O2S
C -0.1460 -0.8505 -2.3018
C -0.5275 -1.2581 -1.0932
C 0.0691 -0.7551 0.1791
O 1.0493 0.1989 -0.0552
C 2.0609 0.2523 0.9509
S -1.3037 -0.1168 1.2604
C -1.6189 1.3733 0.3169
O -0.6753 0.3167 2.5352
H -0.6146 -1.2471 -3.1900
H 0.6444 -0.1240 -2.4167
H -1.3186 -1.9897 -0.9798
H 0.4574 -1.5860 0.7812
H 2.5577 -0.7170 1.0329
H 1.6409 0.5355 1.9125
H 2.7778 0.9957 0.6165
H -0.6910 1.9350 0.2450
H -1.9945 1.1082 -0.6690
H -2.3675 1.9285 0.8752